Conformers, computed (gas phase, atoms numbered as in the SMILES, hydrogens last, ±0.4 kJ/mol)

CN[C@@H]1CCN[C@@H](CO)C1

conformer	shape	energy above the lowest (kJ/mol)
1	C1-N2-C3-C4 -167°; N6-C7-C8-O9 -56°; C7-C8-O9-H24 36°; N2 on C3 axial; C8 on C7 equatorial; hydrogen bond O9-H···N6 2.21 Å	0.0
2	C1-N2-C3-C4 -170°; N6-C7-C8-O9 57°; C7-C8-O9-H24 -39°; N2 on C3 axial; C8 on C7 equatorial; hydrogen bond O9-H···N6 2.26 Å	4.6
3	C1-N2-C3-C4 -66°; N6-C7-C8-O9 -56°; C7-C8-O9-H24 38°; N2 on C3 axial; C8 on C7 equatorial; hydrogen bond O9-H···N6 2.23 Å	4.9
4	C1-N2-C3-C4 -172°; N6-C7-C8-O9 -62°; C7-C8-O9-H24 170°; N2 on C3 axial; C8 on C7 equatorial	6.8
5	C1-N2-C3-C4 -171°; N6-C7-C8-O9 -60°; C7-C8-O9-H24 -72°; N2 on C3 axial; C8 on C7 equatorial	8.1

CN[C@@H]1CCN[C@@H](NC(=O)c2nnn[nH]2)N1

conformer	shape	energy above the lowest (kJ/mol)
1	C1-N2-C3-C4 -169°; N6-C7-N8-C9 -62°; C7-N8-C9-O10 4°; N8-C9-C11-N12 1°; N2 on C3 axial; N8 on C7 equatorial; hydrogen bond N6-H···O10 2.28 Å	0.0
2	C1-N2-C3-C4 -172°; N6-C7-N8-C9 -176°; C7-N8-C9-O10 1°; N8-C9-C11-N12 1°	11.1
3	C1-N2-C3-C4 -170°; N6-C7-N8-C9 -168°; C7-N8-C9-O10 -163°; N8-C9-C11-N12 8°; N2 on C3 axial; N8 on C7 equatorial	13.9
4	C1-N2-C3-C4 51°; N6-C7-N8-C9 -176°; C7-N8-C9-O10 -2°; N8-C9-C11-N12 -1°	14.6
5	C1-N2-C3-C4 -74°; N6-C7-N8-C9 -138°; C7-N8-C9-O10 6°; N8-C9-C11-N12 0°; N2 on C3 axial; N8 on C7 equatorial	25.1

CN[C@@H]1CCN[C@H](NC(=O)c2nnn[nH]2)N1

conformer	shape	energy above the lowest (kJ/mol)
1	C1-N2-C3-C4 -67°; N6-C7-N8-C9 144°; C7-N8-C9-O10 -5°; N8-C9-C11-N12 -1°; N2 on C3 equatorial; N8 on C7 equatorial	0.0
2	C1-N2-C3-C4 -177°; N6-C7-N8-C9 146°; C7-N8-C9-O10 -6°; N8-C9-C11-N12 -1°; N2 on C3 equatorial; N8 on C7 equatorial	0.6
3	C1-N2-C3-C4 48°; N6-C7-N8-C9 96°; C7-N8-C9-O10 4°; N8-C9-C11-N12 1°; N2 on C3 equatorial; N8 on C7 equatorial	4.9
4	C1-N2-C3-C4 -66°; N6-C7-N8-C9 67°; C7-N8-C9-O10 -1°; N8-C9-C11-N12 2°	12.1
5	C1-N2-C3-C4 -78°; N6-C7-N8-C9 93°; C7-N8-C9-O10 6°; N8-C9-C11-N12 0°; N2 on C3 equatorial; N8 on C7 equatorial	12.3

CN[C@@H]1CCN[C@@H](NCc2cnccn2)S1

conformer	shape	energy above the lowest (kJ/mol)
1	C1-N2-C3-C4 -174°; N6-C7-N8-C9 -167°; C7-N8-C9-C10 68°; N8-C9-C10-C11 98°; N2 on C3 equatorial; N8 on C7 axial	0.0
2	C1-N2-C3-C4 -167°; N6-C7-N8-C9 -64°; C7-N8-C9-C10 169°; N8-C9-C10-C11 130°; N2 on C3 axial; N8 on C7 equatorial	2.6
3	C1-N2-C3-C4 -169°; N6-C7-N8-C9 -173°; C7-N8-C9-C10 71°; N8-C9-C10-C11 41°; N2 on C3 axial; N8 on C7 equatorial	4.5
4	C1-N2-C3-C4 -166°; N6-C7-N8-C9 -55°; C7-N8-C9-C10 -65°; N8-C9-C10-C11 98°; N2 on C3 axial; N8 on C7 equatorial	7.7
5	C1-N2-C3-C4 -165°; N6-C7-N8-C9 -145°; C7-N8-C9-C10 -71°; N8-C9-C10-C11 105°; N2 on C3 axial; N8 on C7 equatorial	10.7

CN[C@@H]1CCN[C@H](NCc2cnccn2)S1

conformer	shape	energy above the lowest (kJ/mol)
1	C1-N2-C3-C4 -174°; N6-C7-N8-C9 168°; C7-N8-C9-C10 -178°; N8-C9-C10-C11 -84°; N2 on C3 equatorial; N8 on C7 equatorial	0.0
2	C1-N2-C3-C4 63°; N6-C7-N8-C9 70°; C7-N8-C9-C10 171°; N8-C9-C10-C11 121°; N2 on C3 equatorial; N8 on C7 equatorial	2.4
3	C1-N2-C3-C4 -174°; N6-C7-N8-C9 60°; C7-N8-C9-C10 177°; N8-C9-C10-C11 -63°; N2 on C3 equatorial; N8 on C7 equatorial	3.2
4	C1-N2-C3-C4 -168°; N6-C7-N8-C9 164°; C7-N8-C9-C10 177°; N8-C9-C10-C11 56°; N2 on C3 axial; N8 on C7 axial; hydrogen bond N8-H···N2 2.16 Å	5.1
5	C1-N2-C3-C4 -175°; N6-C7-N8-C9 -58°; C7-N8-C9-C10 -165°; N8-C9-C10-C11 -139°; N2 on C3 equatorial; N8 on C7 equatorial	5.8

CN[C@@H]1CCN[C@@H](OC(F)(F)F)[C@@H]1B(O)O

conformer	shape	energy above the lowest (kJ/mol)
1	C1-N2-C3-C4 -166°; N6-C7-O8-C9 -91°; C7-O8-C9-F10 174°; C7-C13-B14-O15 35°; C13-B14-O15-H29 178°; N2 on C3 equatorial; O8 on C7 axial; B14 on C13 axial; hydrogen bond O16-H···N2 1.84 Å	0.0
2	C1-N2-C3-C4 -63°; N6-C7-O8-C9 -96°; C7-O8-C9-F10 57°; C7-C13-B14-O15 25°; C13-B14-O15-H29 178°; N2 on C3 equatorial; O8 on C7 axial; B14 on C13 axial; hydrogen bond O16-H···N2 1.86 Å	19.6
3	C1-N2-C3-C4 -63°; N6-C7-O8-C9 -66°; C7-O8-C9-F10 84°; C7-C13-B14-O15 166°; C13-B14-O15-H29 177°; N2 on C3 axial; O8 on C7 equatorial; B14 on C13 equatorial	60.7